Calculated electron affinities of radicals (gas phase, 298.15 K, ±0.5 kcal/mol)

radical: anion, electron affinity (kcal/mol)
- [CH2]C(=O)NC(C)CCC(C)(C)C: [CH2-]C(=O)NC(C)CCC(C)(C)C, 36.5
- CC(=O)[N]C(C)CCC(C)(C)C: CC(=O)[N-]C(C)CCC(C)(C)C, 63.1
- Brc1ccc2c(c1)[N]C=C2Cc1ccccc1: Brc1ccc2c(Cc3ccccc3)c[n-]c2c1, 63.3